Acidities (computed, gas phase, 298.15 K, from a machine-learned potential, ±0.6 kcal/mol)

CS(=O)(=O)c1ccnc(C#N)n1

ion formed,atom,deprotonation enthalpy (kcal/mol)
[CH2-]S(=O)(=O)c1ccnc(C#N)n1,C,347.1

CS(=O)(=O)c1ccnc(C(N)=O)n1

ion formed,atom,deprotonation enthalpy (kcal/mol)
CS(=O)(=O)c1ccnc(C([NH-])=O)n1,N,350.0
[CH2-]S(=O)(=O)c1ccnc(C(N)=O)n1,C,350.5